Conformers (calculated, gas phase, atoms numbered as in the SMILES, hydrogens last, ±0.4 kJ/mol)

CSCOC#C[C@@]1(Cl)CC[C@H](CNc2nnc(C#N)[nH]2)C[C@H](C)O1:

conformer: shape | energy above the lowest (kJ/mol)
1: C1-S2-C3-O4 -76°; S2-C3-O4-C5 92°; C10-C11-C12-N13 170°; C11-C12-N13-C14 -81°; C12-N13-C14-N15 8° | 0.00
2: C1-S2-C3-O4 68°; S2-C3-O4-C5 65°; C10-C11-C12-N13 -64°; C11-C12-N13-C14 101°; C12-N13-C14-N15 -7° | 3.22
3: C1-S2-C3-O4 69°; S2-C3-O4-C5 65°; C10-C11-C12-N13 69°; C11-C12-N13-C14 -176°; C12-N13-C14-N15 151° | 5.83
4: C1-S2-C3-O4 68°; S2-C3-O4-C5 67°; C10-C11-C12-N13 58°; C11-C12-N13-C14 57°; C12-N13-C14-N15 -139° | 7.32
5: C1-S2-C3-O4 72°; S2-C3-O4-C5 -175°; C10-C11-C12-N13 67°; C11-C12-N13-C14 -171°; C12-N13-C14-N15 10° | 9.69

CSC(=S)CCc1ccccc1:

1: C1-S2-C3-S4 1°; S2-C3-C5-C6 110°; C3-C5-C6-C7 -61°; C5-C6-C7-C8 -76° | 0.00
2: C1-S2-C3-S4 1°; S2-C3-C5-C6 70°; C3-C5-C6-C7 56°; C5-C6-C7-C8 73° | 5.77